Conformers (calculated, isolated molecules, atoms numbered as in the SMILES, hydrogens last, machine-learned potential, ±0.1 kcal/mol)

**C=C(C)CC(=O)C[SiH3]**

| conformer | shape | energy above the lowest (kcal/mol) |
| --- | --- | --- |
| 1 | C1-C2-C4-C5 113°; C2-C4-C5-O6 100°; C4-C5-C7-Si8 -90° | 0.00 |
| 2 | C1-C2-C4-C5 109°; C2-C4-C5-O6 113°; C4-C5-C7-Si8 108° | 0.22 |
| 3 | C1-C2-C4-C5 -110°; C2-C4-C5-O6 -6°; C4-C5-C7-Si8 -95° | 0.58 |

**C=C(C)CC(=O)C[Si](C)(C)C**

| conformer | shape | energy above the lowest (kcal/mol) |
| --- | --- | --- |
| 1 | C1-C2-C4-C5 114°; C2-C4-C5-O6 103°; C4-C5-C7-Si8 -99°; C5-C7-Si8-C9 52° | 0.00 |
| 2 | C1-C2-C4-C5 118°; C2-C4-C5-O6 112°; C4-C5-C7-Si8 -97°; C5-C7-Si8-C9 -63° | 0.02 |
| 3 | C1-C2-C4-C5 -113°; C2-C4-C5-O6 11°; C4-C5-C7-Si8 101°; C5-C7-Si8-C9 -174° | 0.19 |
| 4 | C1-C2-C4-C5 -109°; C2-C4-C5-O6 -10°; C4-C5-C7-Si8 -100°; C5-C7-Si8-C9 171° | 0.20 |

**C=C(C)CC(=O)Cc1ccc(C(F)(F)F)cc1**

| conformer | shape | energy above the lowest (kcal/mol) |
| --- | --- | --- |
| 1 | C1-C2-C4-C5 -118°; C2-C4-C5-O6 -121°; C4-C5-C7-C8 67°; C5-C7-C8-C9 -113°; C10-C11-C12-F13 145° | 0.00 |
| 2 | C1-C2-C4-C5 112°; C2-C4-C5-O6 73°; C4-C5-C7-C8 60°; C5-C7-C8-C9 -110°; C10-C11-C12-F13 -99° | 0.60 |
| 3 | C1-C2-C4-C5 -115°; C2-C4-C5-O6 12°; C4-C5-C7-C8 83°; C5-C7-C8-C9 64°; C10-C11-C12-F13 41° | 0.64 |
| 4 | C1-C2-C4-C5 109°; C2-C4-C5-O6 96°; C4-C5-C7-C8 157°; C5-C7-C8-C9 84°; C10-C11-C12-F13 -30° | 0.79 |
| 5 | C1-C2-C4-C5 112°; C2-C4-C5-O6 98°; C4-C5-C7-C8 164°; C5-C7-C8-C9 -95°; C10-C11-C12-F13 139° | 0.82 |

**C=C(C)CC(=O)Cc1cccs1**

| conformer | shape | energy above the lowest (kcal/mol) |
| --- | --- | --- |
| 1 | C1-C2-C4-C5 114°; C2-C4-C5-O6 108°; C4-C5-C7-C8 -57°; C5-C7-C8-C9 113° | 0.00 |
| 2 | C1-C2-C4-C5 111°; C2-C4-C5-O6 104°; C4-C5-C7-C8 -66°; C5-C7-C8-C9 -63° | 0.04 |
| 3 | C1-C2-C4-C5 -108°; C2-C4-C5-O6 -98°; C4-C5-C7-C8 68°; C5-C7-C8-C9 63° | 0.07 |
| 4 | C1-C2-C4-C5 115°; C2-C4-C5-O6 77°; C4-C5-C7-C8 55°; C5-C7-C8-C9 -105° | 0.45 |
| 5 | C1-C2-C4-C5 115°; C2-C4-C5-O6 -17°; C4-C5-C7-C8 -76°; C5-C7-C8-C9 -59° | 0.68 |

**C=CCC(=O)CC(=O)OC**

| conformer | shape | energy above the lowest (kcal/mol) |
| --- | --- | --- |
| 1 | C1-C2-C3-C4 -119°; C2-C3-C4-O5 -83°; C3-C4-C6-C7 -46°; C4-C6-C7-O8 94°; C6-C7-O9-C10 176° | 0.00 |
| 2 | C1-C2-C3-C4 113°; C2-C3-C4-O5 101°; C3-C4-C6-C7 -75°; C4-C6-C7-O8 13°; C6-C7-O9-C10 -179° | 0.32 |
| 3 | C1-C2-C3-C4 115°; C2-C3-C4-O5 98°; C3-C4-C6-C7 175°; C4-C6-C7-O8 98°; C6-C7-O9-C10 175° | 0.67 |
| 4 | C1-C2-C3-C4 110°; C2-C3-C4-O5 -144°; C3-C4-C6-C7 61°; C4-C6-C7-O8 -2°; C6-C7-O9-C10 -179° | 0.69 |

**C=CCC(=O)CCC**

| conformer | shape | energy above the lowest (kcal/mol) |
| --- | --- | --- |
| 1 | C1-C2-C3-C4 114°; C2-C3-C4-O5 89°; C3-C4-C6-C7 165°; C4-C6-C7-C8 -71° | 0.00 |
| 2 | C1-C2-C3-C4 115°; C2-C3-C4-O5 90°; C3-C4-C6-C7 172°; C4-C6-C7-C8 -180° | 0.19 |
| 3 | C1-C2-C3-C4 130°; C2-C3-C4-O5 20°; C3-C4-C6-C7 -165°; C4-C6-C7-C8 71° | 0.21 |
| 4 | C1-C2-C3-C4 -130°; C2-C3-C4-O5 -20°; C3-C4-C6-C7 172°; C4-C6-C7-C8 179° | 0.35 |
| 5 | C1-C2-C3-C4 116°; C2-C3-C4-O5 93°; C3-C4-C6-C7 180°; C4-C6-C7-C8 73° | 0.39 |